Computed bond lengths and angles of C=C[C@@H](O/C=C\CC)C(C)C (gas phase, atoms numbered as in the SMILES, hydrogens last)

bond    length (Å)
C1=C2   1.331
C2-C3   1.497
C3-O4   1.431
O4-C5   1.364
C5=C6   1.333
C6-C7   1.496
C7-C8   1.527
C3-C9   1.525
C9-C10  1.524
C9-C11  1.523

angle       value (degrees)
C1-C2-C3    124.1
C2-C3-O4    109.5
C2-C3-C9    113.3
O4-C3-C9    106.6
C3-O4-C5    114.8
O4-C5-C6    122.2
C5-C6-C7    125.2
C6-C7-C8    111.8
C3-C9-C10   110.7
C3-C9-C11   110.6
C10-C9-C11  110.7